**Bonds broken and formed, computed (isolated molecules, 298.15 K, bond dissociation enthalpies in kcal/mol, ±0.5 kcal/mol)**

CS(=O)(=O)CC=NCN + S (hydrogen sulfide) -> NS + CN=CCS(C)(=O)=O: ΔH 11.8 kcal/mol
  broken: N-C in CS(=O)(=O)CC=NCN 75.8, S-H in S (hydrogen sulfide) 90.9
  formed: N-S in NS 66.6, C-H in CN=CCS(C)(=O)=O 88.3